**Geometry, computed (isolated molecules, Å, at the energy minimum)**

34
C10H16F4N2O2
H -0.4759 -1.9646 -1.8704
C -0.3887 0.5852 -0.8106
H 0.1732 -3.9917 -0.5908
H 0.6592 3.7278 3.3133
F -3.6090 -0.4067 0.9764
H 0.7997 1.0502 1.4286
H 0.3446 2.6438 -1.0022
C -1.5618 -2.0181 -0.0440
O 1.3401 4.0798 0.7374
H 1.5558 -0.8131 -2.2730
H 2.7874 1.4026 -0.7582
H -1.4667 -1.5930 0.9556
C 1.6538 -0.4231 -1.2497
H 1.9450 1.4608 -2.3008
H -1.2488 0.6804 -0.1538
F -4.2651 -2.3301 0.2894
C 1.1867 3.0447 1.3647
N 0.8309 1.8624 0.8344
C -0.2504 -1.8845 -0.7938
C -3.7424 -1.1677 -0.1191
N 0.3980 -0.6118 -0.5042
H -0.7390 0.5946 -1.8533
H 2.3927 3.4017 3.0849
H 2.4666 -0.9581 -0.7645
C 1.8812 1.0996 -1.2762
F -4.6088 -0.5809 -0.9239
O -2.5904 -1.3228 -0.7765
H 1.5933 -3.0154 -0.9390
H 0.8875 -2.9788 0.6768
F 1.2223 1.7942 3.4235
C 0.6359 1.6822 -0.5903
H -1.8501 -3.0651 0.0302
C 0.6573 -3.0380 -0.3873
C 1.3861 3.0538 2.8661

Structure: C[C@@H](COC(F)(F)F)N1CC[C@H](NC(=O)CF)C1

25
C10H11F3O
C -0.3256 2.1696 -0.2579
O 1.0089 -1.6358 2.0128
H -0.6118 3.0818 -3.5094
C -0.4673 0.7883 -0.3788
H -1.5391 -1.5704 1.9281
H -0.2745 4.0645 -1.2613
H -0.7802 -0.8223 -1.7726
H -2.5176 -0.3709 1.0721
H 1.7562 -0.2749 0.6419
C 2.0661 -2.4459 2.0995
H 0.8414 -1.6329 -0.0531
H -0.1757 2.6021 0.7231
C -0.3799 2.9949 -1.3764
F 2.0631 -3.0130 3.2929
F 2.0499 -3.4164 1.1760
C -0.5702 2.4444 -2.6379
H -0.2982 0.5530 1.7189
F 3.2283 -1.7984 1.9465
C -0.7092 1.0669 -2.7722
H -1.7269 -1.6681 0.1777
C 0.8864 -0.9179 0.7695
C -1.6178 -0.9808 1.0173
C -0.3876 -0.0954 0.8445
H -0.8581 0.6313 -3.7501
C -0.6607 0.2465 -1.6512

Structure: C[C@@H](COC(F)(F)F)c1ccccc1